# Geometry, calculated (gas phase, Å, at the energy minimum)

## C=COB(O)CSc1ccnc2c1COCC2, C11H14BNO3S

31
C=COB(O)CSc1ccnc2c1COCC2
C 3.2201 2.6113 4.6135
C 2.3939 2.8986 3.6161
O 2.0855 1.9544 2.6676
B 1.2134 2.2200 1.6548
O 0.6348 3.4413 1.5505
C 0.9005 1.0247 0.6637
S 0.2171 1.6417 -0.9019
C -1.0420 0.4597 -1.2876
C -2.3471 0.9124 -1.4521
C -3.3272 -0.0027 -1.8107
N -3.0899 -1.3000 -1.9976
C -1.8331 -1.7310 -1.8453
C -0.7655 -0.8936 -1.5048
C 0.6310 -1.4562 -1.4136
O 0.7606 -2.6976 -2.0650
C -0.2198 -3.6083 -1.5972
C -1.5895 -3.1934 -2.0955
H 3.4497 3.3685 5.3450
H 3.6664 1.6332 4.7063
H 1.9238 3.8625 3.4835
H 0.0553 3.4861 0.7824
H 0.1442 0.3914 1.1334
H 1.7838 0.4131 0.4916
H -2.5910 1.9530 -1.2954
H -4.3521 0.3198 -1.9417
H 1.3335 -0.7707 -1.8870
H 0.9226 -1.5630 -0.3608
H 0.0611 -4.5894 -1.9710
H -0.1996 -3.6367 -0.5005
H -1.6627 -3.3785 -3.1684
H -2.3778 -3.7708 -1.6123

Rotational constants (GHz): 0.799, 0.197, 0.171

## CS(=O)(=O)c1cccc(Br)n1, C6H6BrNO2S

17
CS(=O)(=O)c1cccc(Br)n1
C 2.4379 1.1203 -0.0959
S 1.3419 0.4619 -1.3068
O 0.9163 1.5273 -2.1606
O 1.9167 -0.7264 -1.8660
C -0.0620 -0.0603 -0.3351
C -0.6377 -1.2935 -0.5802
C -1.7741 -1.6198 0.1562
C -2.2546 -0.7214 1.0945
C -1.5656 0.4808 1.2543
Br -2.1782 1.7171 2.5421
N -0.4992 0.8249 0.5622
H 2.7297 0.3274 0.5866
H 1.9376 1.9327 0.4212
H 3.2979 1.4822 -0.6550
H -0.2043 -1.9563 -1.3131
H -2.2747 -2.5648 0.0038
H -3.1275 -0.9321 1.6918

Rotational constants (GHz): 1.464, 0.372, 0.317

## C=CCBc1cccs1, C7H9BS

18
C=CCBc1cccs1
C -1.7867 2.5313 -1.7241
C -0.8018 1.6935 -2.0461
C -0.6848 0.2855 -1.5450
B 0.6054 0.0694 -0.6773
C 0.6315 -0.7217 0.6253
C 1.7354 -1.0256 1.4051
C 1.4368 -1.7992 2.5453
C 0.0946 -2.0813 2.6333
S -0.7801 -1.4115 1.3401
H -2.5976 2.2217 -1.0775
H -1.8076 3.5437 -2.1003
H -0.0018 2.0429 -2.6899
H -1.6037 -0.0138 -1.0365
H -0.5684 -0.3874 -2.4065
H 1.6452 0.5215 -1.0571
H 2.7274 -0.6896 1.1409
H 2.1634 -2.1329 3.2693
H -0.4073 -2.6468 3.4009

Rotational constants (GHz): 3.697, 0.679, 0.611

## CC(C)N1C[C@@H]([C@H](O)[C@H]2CC[C@@H]2CCO)CN1, C13H26N2O2

43
CC(C)N1C[C@@H]([C@H](O)[C@H]2CC[C@@H]2CCO)CN1
C 3.1377 -1.1507 -2.2377
C 1.9182 -1.1121 -3.1586
C 2.0186 -2.1963 -4.2176
N 0.6139 -1.2124 -2.4951
C 0.2721 -0.0918 -1.6128
C 0.6194 -0.5143 -0.1700
C -0.4380 -0.1542 0.8663
O -1.6845 -0.6703 0.4216
C -0.5049 1.3351 1.1758
C -0.7432 2.3991 0.0782
C -1.5126 3.2250 1.1315
C -1.7509 1.9067 1.8938
C -1.8463 1.8855 3.4036
C -1.7412 0.4802 3.9623
O -2.6642 -0.3594 3.2600
C 0.8046 -2.0388 -0.2992
N 0.5118 -2.3988 -1.6985
H 3.0908 -0.3833 -1.4645
H 3.2206 -2.1267 -1.7606
H 4.0455 -0.9832 -2.8176
H 1.8946 -0.1406 -3.6591
H 1.9900 -3.1760 -3.7436
H 2.9520 -2.1039 -4.7731
H 1.1841 -2.1253 -4.9125
H 0.7932 0.8106 -1.9306
H -0.8002 0.0818 -1.6869
H 1.5559 -0.0520 0.1481
H -0.1594 -0.6683 1.7960
H -2.2660 -0.6631 1.1909
H 0.3927 1.6107 1.7419
H 0.1260 2.8468 -0.3987
H -1.4238 2.0204 -0.6824
H -0.8379 3.8785 1.6864
H -2.3818 3.7932 0.8076
H -2.6313 1.4275 1.4640
H -1.0412 2.4831 3.8396
H -2.7917 2.3319 3.7194
H -0.7239 0.1014 3.8290
H -1.9693 0.4762 5.0298
H -2.7157 -1.1992 3.7193
H 1.8251 -2.3263 -0.0507
H 0.1239 -2.5808 0.3560
H -0.4626 -2.6658 -1.7515

Rotational constants (GHz): 1.025, 0.223, 0.202

## C=CN[C@@H](C=C)C(F)(F)F, C6H8F3N

18
C=CN[C@@H](C=C)C(F)(F)F
C -0.9251 0.3881 -2.2357
C -1.3948 0.7783 -1.0463
N -1.0319 0.2910 0.2004
C 0.0543 -0.6353 0.3453
C 1.4446 -0.0443 0.3192
C 1.6962 1.2421 0.0990
C -0.1679 -1.4113 1.6365
F 0.8364 -2.2641 1.8650
F -1.2932 -2.1210 1.6020
F -0.2447 -0.5881 2.6910
H -0.1291 -0.3328 -2.3463
H -1.3556 0.8036 -3.1316
H -2.1759 1.5247 -0.9913
H -1.1483 0.9315 0.9670
H -0.0335 -1.3825 -0.4474
H 2.2574 -0.7410 0.4781
H 2.7104 1.6116 0.0827
H 0.9007 1.9494 -0.0877

Rotational constants (GHz): 1.961, 0.987, 0.811